# Conformers, computed (isolated molecules, atoms numbered as in the SMILES, hydrogens last, ±0.4 kJ/mol)

## O=P(O)(O)Oc1cccc(C(F)(F)F)c1

conformer,shape,energy above the lowest (kJ/mol)
1,O1-P2-O3-H16 21°; O1-P2-O4-H17 22°; O1-P2-O5-C6 59°; P2-O5-C6-C7 -57°; C9-C10-C11-F12 -148°,0.00
2,O1-P2-O3-H16 -13°; O1-P2-O4-H17 -17°; O1-P2-O5-C6 -61°; P2-O5-C6-C7 -132°; C9-C10-C11-F12 -145°,0.67
3,O1-P2-O3-H16 -18°; O1-P2-O4-H17 -16°; O1-P2-O5-C6 -61°; P2-O5-C6-C7 -131°; C9-C10-C11-F12 16°,0.75

## O=P(O)(O)Oc1cccc(Cc2ccccc2)c1

conformer,shape,energy above the lowest (kJ/mol)
1,O1-P2-O3-H19 -11°; O1-P2-O4-H20 -9°; O1-P2-O5-C6 71°; P2-O5-C6-C7 147°; C9-C10-C11-C12 -120°,0.00
2,O1-P2-O3-H19 -5°; O1-P2-O4-H20 -8°; O1-P2-O5-C6 -68°; P2-O5-C6-C7 -143°; C9-C10-C11-C12 116°,0.26
3,O1-P2-O3-H19 -9°; O1-P2-O4-H20 -14°; O1-P2-O5-C6 -62°; P2-O5-C6-C7 58°; C9-C10-C11-C12 -60°,1.61
4,O1-P2-O3-H19 12°; O1-P2-O4-H20 15°; O1-P2-O5-C6 62°; P2-O5-C6-C7 128°; C9-C10-C11-C12 66°,1.65
5,O1-P2-O3-H19 -15°; O1-P2-O4-H20 -18°; O1-P2-O5-C6 -57°; P2-O5-C6-C7 85°; C9-C10-C11-C12 -121°,2.05

## O=[N+]([O-])c1cccc(OP(=O)(O)O)c1

conformer,shape,energy above the lowest (kJ/mol)
1,O1-N2-C4-C5 -1°; C7-C8-O9-P10 55°; C8-O9-P10-O11 -59°; O9-P10-O12-H18 -151°; O9-P10-O13-H19 109°,0.00
2,O1-N2-C4-C5 1°; C7-C8-O9-P10 -124°; C8-O9-P10-O11 -59°; O9-P10-O12-H18 -148°; O9-P10-O13-H19 110°,1.65
3,O1-N2-C4-C5 179°; C7-C8-O9-P10 -177°; C8-O9-P10-O11 176°; O9-P10-O12-H18 -154°; O9-P10-O13-H19 103°,7.86
4,O1-N2-C4-C5 1°; C7-C8-O9-P10 0°; C8-O9-P10-O11 -180°; O9-P10-O12-H18 -111°; O9-P10-O13-H19 114°,9.27

## C=CCc1cccc(P(C)(C)=O)c1

conformer,shape,energy above the lowest (kJ/mol)
1,C1-C2-C3-C4 2°; C2-C3-C4-C5 -92°; C7-C8-P9-C10 -126°,0.00
2,C1-C2-C3-C4 -1°; C2-C3-C4-C5 -86°; C7-C8-P9-C10 127°,0.08
3,C1-C2-C3-C4 0°; C2-C3-C4-C5 -87°; C7-C8-P9-C10 -55°,0.36
4,C1-C2-C3-C4 120°; C2-C3-C4-C5 -81°; C7-C8-P9-C10 55°,0.74
5,C1-C2-C3-C4 -120°; C2-C3-C4-C5 68°; C7-C8-P9-C10 -124°,1.11